## Computed tautomeric equilibria (isolated molecules, 298.15 K, machine-learned potential, ±1.9 kJ/mol)

| tautomer A | tautomer B | ΔH (A to B) (kJ/mol) | ΔG (A to B) (kJ/mol) |
| --- | --- | --- | --- |
| C=C(O)Oc1cnco1 | CC(=O)Oc1cnco1 | -113.7 | -114.7 |
| CNc1cnn[nH]1 | CNc1c[nH]nn1 | -7.6 | -7.5 |
| CN=c1cn[nH][nH]1 | CNc1c[nH]nn1 | -84.2 | -85.1 |
| CNc1cn[nH]n1 | CNc1c[nH]nn1 | 16.1 | 16.2 |
| C=C(O)C1CCC(O)CC1 | CC(=O)C1CCC(O)CC1 | -46.7 | -49.8 |
| CC(O)=C1CCC(O)CC1 | CC(=O)C1CCC(O)CC1 | -48.8 | -49.3 |
| CC(O)=CC(=O)[Si](C)(C)C | CC(=O)C=C(O)[Si](C)(C)C | -10.7 | -12.2 |
| C=C(O)CC(=O)[Si](C)(C)C | CC(=O)C=C(O)[Si](C)(C)C | -71.4 | -71.5 |
| CC(=O)CC(=O)[Si](C)(C)C | CC(=O)C=C(O)[Si](C)(C)C | -25.2 | -22.8 |
| C=C(O)C=C(O)[Si](C)(C)C | CC(=O)C=C(O)[Si](C)(C)C | -78.0 | -78.8 |
| NC(O)=C(O)NCC1CC1 | NC(O)C(=O)NCC1CC1 | -116.9 | -116.1 |
| N=C(O)C(O)NCC1CC1 | NC(O)C(=O)NCC1CC1 | -62.5 | -67.2 |
| NC(O)C(O)=NCC1CC1 | NC(O)C(=O)NCC1CC1 | -56.8 | -57.9 |
| NC(=O)C(O)NCC1CC1 | NC(O)C(=O)NCC1CC1 | -7.2 | -7.5 |
| COC(=O)COc1c[nH]c(CO)n1 | COC(=O)COc1cnc(CO)[nH]1 | 8.8 | 9.4 |
| COC(O)=COc1cnc(CO)[nH]1 | COC(=O)COc1cnc(CO)[nH]1 | -114.4 | -113.8 |
| COC(O)=COc1c[nH]c(CO)n1 | COC(=O)COc1cnc(CO)[nH]1 | -94.1 | -94.2 |
| C#Cc1cnc(=N)[nH]c1 | C#Cc1cnc(N)nc1 | -72.3 | -70.4 |
| C=CC(O)=C(O)OCN(C)C | C=CC(O)C(=O)OCN(C)C | -85.6 | -86.2 |
| C=CC(=O)C(O)OCN(C)C | C=CC(O)C(=O)OCN(C)C | -52.6 | -55.6 |